## Bonds broken and formed (calculated, gas phase, 298.15 K, bond dissociation enthalpies in kJ/mol, ±2 kJ/mol)

NC1COC(Br)C1 + bromine (BrBr) -> BrC1COC(Br)C1 + NBr
Broken: C-N in NC1COC(Br)C1 357, Br-Br in bromine (BrBr) 192
Formed: C-Br in BrC1COC(Br)C1 283, N-Br in NBr 218
ΔH = 549 - 501 = 48 kJ/mol

CC(=O)OC1C=CC=C1 + hydrogen ([H][H]) -> acetaldehyde (CC=O) + OC1C=CC=C1
Broken: C-O in CC(=O)OC1C=CC=C1 418, H-H in hydrogen ([H][H]) 435
Formed: C-H in acetaldehyde (CC=O) 373, O-H in OC1C=CC=C1 444
ΔH = 853 - 817 = 36 kJ/mol